Bonds broken and formed, computed (gas phase, 298.15 K, bond dissociation enthalpies in kJ/mol, from a machine-learned potential, ±1.8 kJ/mol)

SCCCCCl + hydrogen bromide (Br) → ClCCCBr + methanethiol (CS); broken C-C in SCCCCCl 350.1, Br-H in hydrogen bromide (Br) 364.7; formed C-Br in ClCCCBr 300.2, C-H in methanethiol (CS) 396.7; ΔH 714.8 - 696.9 = 17.9 kJ/mol